Calculated vibrations (gas phase, harmonic):

**CS(=O)(=O)c1cc2onnc2cc1[C@H](O)[C@H]1C[C@H]2CCCO[C@@H]2N1, C15H19N3O5S**

Harmonic vibrations (cm^-1): 25, 35, 57, 71, 98, 114, 133, 170, 181, 197, 205, 212, 225, 242, 250, 285, 312, 324, 341, 345, 363, 380, 389, 406, 430, 454, 474, 491, 505, 537, 548, 566, 582, 601, 608, 619, 644, 653, 712, 736, 770, 783, 792, 806, 845, 859, 870, 892, 906, 914, 915, 938, 978, 983, 989, 995, 1007, 1022, 1067, 1082, 1106, 1108, 1120, 1139, 1148, 1155, 1168, 1177, 1184, 1196, 1217, 1236, 1244, 1265, 1267, 1287, 1293, 1308, 1313, 1326, 1344, 1354, 1367, 1375, 1379, 1382, 1393, 1396, 1407, 1426, 1433, 1452, 1458, 1464, 1468, 1473, 1483, 1485, 1495, 1498, 1502, 1509, 1635, 1658, 2902, 2982, 3014, 3025, 3032, 3034, 3041, 3041, 3070, 3085, 3093, 3118, 3125, 3143, 3165, 3205, 3230, 3542, 3718
Zero-point energy: 906.7 kJ/mol
Entropy at 298.15 K (vibrations below 60 cm^-1 counted as 60): 608.1 J/(mol K)
Rotational constants (GHz): 0.345, 0.140, 0.120

**CS(=O)(=O)c1cc2onnc2cc1[C@H](O)[C@H]1C[C@@H]2CCCO[C@H]2N1, C15H19N3O5S**

Harmonic vibrations (cm^-1): 20, 40, 54, 71, 97, 106, 129, 162, 182, 197, 209, 219, 234, 244, 250, 284, 313, 325, 342, 346, 358, 378, 388, 404, 429, 454, 474, 483, 516, 538, 550, 569, 584, 610, 620, 630, 645, 700, 718, 739, 770, 785, 792, 814, 831, 862, 882, 889, 907, 908, 916, 958, 980, 984, 989, 998, 1001, 1017, 1059, 1065, 1099, 1103, 1117, 1145, 1154, 1159, 1167, 1178, 1192, 1207, 1216, 1235, 1245, 1265, 1275, 1286, 1291, 1307, 1314, 1324, 1340, 1349, 1355, 1370, 1379, 1381, 1385, 1393, 1403, 1416, 1423, 1453, 1458, 1463, 1466, 1473, 1484, 1484, 1495, 1498, 1508, 1510, 1636, 1658, 2928, 2992, 3002, 3024, 3029, 3032, 3041, 3056, 3085, 3093, 3097, 3117, 3122, 3140, 3165, 3204, 3230, 3466, 3716
Zero-point energy: 906.8 kJ/mol
Entropy at 298.15 K (vibrations below 60 cm^-1 counted as 60): 608.0 J/(mol K)
Rotational constants (GHz): 0.325, 0.148, 0.121